## Conformers (calculated, isolated molecules, atoms numbered as in the SMILES, hydrogens last, machine-learned potential, ±0.004 eV)

### C=C(CO/C=C\N(C)C)c1ccc(C)cc1

conformer: shape, energy above the lowest (eV)
1: C1-C2-C3-O4 101°; C2-C3-O4-C5 -78°; C3-O4-C5-C6 140°; C5-C6-N7-C8 -17°; C1-C2-C10-C11 19°, 0.000
2: C1-C2-C3-O4 -127°; C2-C3-O4-C5 -176°; C3-O4-C5-C6 157°; C5-C6-N7-C8 -28°; C1-C2-C10-C11 30°, 0.005
3: C1-C2-C3-O4 1°; C2-C3-O4-C5 176°; C3-O4-C5-C6 143°; C5-C6-N7-C8 -23°; C1-C2-C10-C11 147°, 0.038
4: C1-C2-C3-O4 -5°; C2-C3-O4-C5 174°; C3-O4-C5-C6 142°; C5-C6-N7-C8 -20°; C1-C2-C10-C11 34°, 0.039
5: C1-C2-C3-O4 0°; C2-C3-O4-C5 179°; C3-O4-C5-C6 150°; C5-C6-N7-C8 -151°; C1-C2-C10-C11 38°, 0.042

### COc1cccc(/C=C\CS)c1

1: C1-O2-C3-C4 178°; C6-C7-C8-C9 142°; C8-C9-C10-S11 103°; C9-C10-S11-H23 169°, 0.000
2: C1-O2-C3-C4 -180°; C6-C7-C8-C9 140°; C8-C9-C10-S11 102°; C9-C10-S11-H23 53°, 0.006
3: C1-O2-C3-C4 -1°; C6-C7-C8-C9 -40°; C8-C9-C10-S11 111°; C9-C10-S11-H23 -49°, 0.022
4: C1-O2-C3-C4 1°; C6-C7-C8-C9 142°; C8-C9-C10-S11 112°; C9-C10-S11-H23 -54°, 0.023
5: C1-O2-C3-C4 -179°; C6-C7-C8-C9 -42°; C8-C9-C10-S11 103°; C9-C10-S11-H23 56°, 0.040

### C[C@@H](c1cncc(C(=O)O)c1)c1c(/C=N\O)cncc1CN

1: C1-C2-C3-C4 179°; C6-C7-C8-O9 1°; C7-C8-O10-H29 180°; C1-C2-C12-C13 -82°; C12-C13-C14-N15 -119°, 0.000
2: C1-C2-C3-C4 -2°; C6-C7-C8-O9 2°; C7-C8-O10-H29 -179°; C1-C2-C12-C13 100°; C12-C13-C14-N15 70°, 0.047
3: C1-C2-C3-C4 10°; C6-C7-C8-O9 -179°; C7-C8-O10-H29 -180°; C1-C2-C12-C13 86°; C12-C13-C14-N15 -120°, 0.049
4: C1-C2-C3-C4 3°; C6-C7-C8-O9 -178°; C7-C8-O10-H29 -180°; C1-C2-C12-C13 102°; C12-C13-C14-N15 -125°, 0.091

### CC(C)/C=C/C(=O)O

1: C1-C2-C4-C5 119°; C4-C5-C6-O7 0°; C5-C6-O8-H18 180°, 0.000
2: C1-C2-C4-C5 3°; C4-C5-C6-O7 1°; C5-C6-O8-H18 180°, 0.005
3: C1-C2-C4-C5 119°; C4-C5-C6-O7 -180°; C5-C6-O8-H18 -180°, 0.011
4: C1-C2-C4-C5 -3°; C4-C5-C6-O7 179°; C5-C6-O8-H18 180°, 0.019
5: C1-C2-C4-C5 119°; C4-C5-C6-O7 0°; C5-C6-O8-H18 0°, 0.230